Enthalpies of homolysis (calculated, isolated molecules, 298.15 K, machine-learned potential, ±0.5 kcal/mol)

COC(=O)C=CCC#N:

| bond | radicals formed | enthalpy of homolysis (kcal/mol) |
| --- | --- | --- |
| C-O | methyl radical, [CH3] + N#CCC=CC([O])=O | 88.9 |
| C-O | methoxy radical, C[O] + N#CCC=C[C]=O | 100.8 |
| C-C | CO[C]=O + [CH]=CCC#N | 106.7 |
| C-C | [CH]=CC(=O)OC + [CH2]C#N | 95.3 |
| C-C | [CH2]C=CC(=O)OC + [C]#N | 103.1 |
| C-H | [CH2]OC(=O)C=CCC#N + hydrogen atom, [H] | 99.2 |
| C-H | COC(=O)[C]=CCC#N + hydrogen atom, [H] | 113.6 |
| C-H | COC(=O)C=[C]CC#N + hydrogen atom, [H] | 111.3 |
| C-H | COC(=O)C=C[CH]C#N + hydrogen atom, [H] | 80.8 |

COC(=O)C=CF:

| bond | radicals formed | enthalpy of homolysis (kcal/mol) |
| --- | --- | --- |
| C-O | methyl radical, [CH3] + [O]C(=O)C=CF | 89.0 |
| C-O | methoxy radical, C[O] + O=[C]C=CF | 99.7 |
| C-C | CO[C]=O + [CH]=CF | 108.9 |
| C-F | [CH]=CC(=O)OC + fluorine atom, [F] | 125.1 |
| C-H | [CH2]OC(=O)C=CF + hydrogen atom, [H] | 99.3 |
| C-H | COC(=O)[C]=CF + hydrogen atom, [H] | 115.7 |
| C-H | COC(=O)C=[C]F + hydrogen atom, [H] | 114.2 |